Calculated conformers (gas phase, atoms numbered as in the SMILES, hydrogens last, machine-learned potential, ±0.004 eV):

CC(=O)O[C@@H](CCC#N)C(C)(C)C:

| conformer | shape | relative energy (eV) |
| --- | --- | --- |
| 1 | C1-C2-O4-C5 179°; C2-O4-C5-C6 102°; O4-C5-C6-C7 -62°; C5-C6-C7-C8 78°; O4-C5-C10-C11 -61° | 0.000 |
| 2 | C1-C2-O4-C5 177°; C2-O4-C5-C6 108°; O4-C5-C6-C7 -63°; C5-C6-C7-C8 -178°; O4-C5-C10-C11 176° | 0.026 |
| 3 | C1-C2-O4-C5 175°; C2-O4-C5-C6 115°; O4-C5-C6-C7 -72°; C5-C6-C7-C8 -69°; O4-C5-C10-C11 57° | 0.055 |
| 4 | C1-C2-O4-C5 -180°; C2-O4-C5-C6 74°; O4-C5-C6-C7 -129°; C5-C6-C7-C8 -178°; O4-C5-C10-C11 61° | 0.081 |
| 5 | C1-C2-O4-C5 180°; C2-O4-C5-C6 86°; O4-C5-C6-C7 38°; C5-C6-C7-C8 -76°; O4-C5-C10-C11 170° | 0.110 |

CC#C[C@@H](CO)C(=O)O:

| conformer | shape | relative energy (eV) |
| --- | --- | --- |
| 1 | C3-C4-C5-O6 -176°; C4-C5-O6-H16 -70°; C3-C4-C7-O8 -121°; C4-C7-O9-H17 179°; hydrogen bond O6-H···O8 2.17 Å | 0.000 |
| 2 | C3-C4-C5-O6 -168°; C4-C5-O6-H16 -56°; C3-C4-C7-O8 -162°; C4-C7-O9-H17 -6°; hydrogen bond O6-H···O8 2.01 Å | 0.054 |
| 3 | C3-C4-C5-O6 -60°; C4-C5-O6-H16 60°; C3-C4-C7-O8 -116°; C4-C7-O9-H17 -180° | 0.083 |
| 4 | C3-C4-C5-O6 61°; C4-C5-O6-H16 -57°; C3-C4-C7-O8 172°; C4-C7-O9-H17 -178° | 0.092 |
| 5 | C3-C4-C5-O6 -58°; C4-C5-O6-H16 57°; C3-C4-C7-O8 -16°; C4-C7-O9-H17 178° | 0.093 |

17
CC#C[C@@H](CO)C(=O)O conformer 1, 0.000 eV
C 2.90 -1.36 0.92
C 1.70 -0.61 0.58
C 0.70 0.02 0.31
C -0.50 0.75 -0.09
C -0.63 0.80 -1.62
O -1.74 1.58 -2.02
C -1.74 0.12 0.52
O -2.67 -0.32 -0.12
O -1.71 0.11 1.85
H 3.29 -1.88 0.05
H 2.67 -2.11 1.69
H 3.67 -0.70 1.31
H -0.45 1.77 0.29
H -0.69 -0.22 -2.00
H 0.26 1.27 -2.03
H -2.52 1.08 -1.78
H -2.53 -0.29 2.15

17
CC#C[C@@H](CO)C(=O)O conformer 2, 0.054 eV
C -2.39 -0.77 -2.06
C -1.28 -0.30 -1.24
C -0.38 0.11 -0.55
C 0.73 0.55 0.29
C 0.26 1.03 1.68
O 1.27 1.69 2.38
C 1.80 -0.54 0.45
O 2.62 -0.51 1.34
O 1.80 -1.52 -0.45
H -3.27 -0.95 -1.45
H -2.13 -1.70 -2.56
H -2.64 -0.03 -2.82
H 1.24 1.40 -0.18
H -0.13 0.17 2.23
H -0.55 1.74 1.53
H 2.01 1.07 2.43
H 1.03 -1.42 -1.02

17
CC#C[C@@H](CO)C(=O)O conformer 3, 0.083 eV
C -0.82 0.35 2.99
C -0.31 0.13 1.64
C 0.13 -0.04 0.53
C 0.60 -0.28 -0.84
C -0.47 -1.03 -1.64
O -0.76 -2.28 -1.05
C 0.96 1.02 -1.52
O 0.39 1.47 -2.48
O 2.01 1.62 -0.93
H -0.05 0.78 3.62
H -1.67 1.04 2.97
H -1.15 -0.58 3.44
H 1.50 -0.89 -0.80
H -0.10 -1.23 -2.64
H -1.36 -0.40 -1.72
H -1.08 -2.12 -0.16
H 2.17 2.44 -1.42

17
CC#C[C@@H](CO)C(=O)O conformer 4, 0.092 eV
C 2.27 2.01 -0.86
C 1.06 1.25 -0.54
C 0.05 0.65 -0.25
C -1.14 -0.14 0.03
C -1.11 -1.45 -0.77
O 0.02 -2.24 -0.44
C -1.34 -0.49 1.50
O -2.34 -1.02 1.90
O -0.31 -0.17 2.29
H 2.96 1.40 -1.43
H 2.76 2.33 0.05
H 2.02 2.89 -1.44
H -2.03 0.40 -0.27
H -1.12 -1.21 -1.83
H -1.99 -2.04 -0.52
H 0.80 -1.71 -0.60
H -0.55 -0.46 3.18

CO[C@@]1(O)CCN[C@@H]1C(N)=O:

| conformer | shape | relative energy (eV) |
| --- | --- | --- |
| 1 | C1-O2-C3-O4 -58°; O2-C3-O4-H15 -75°; N7-C8-C9-N10 13°; C8-C9-N10-H22 -3°; hydrogen bond O4-H···O11 1.89 Å | 0.000 |
| 2 | C1-O2-C3-O4 53°; O2-C3-O4-H15 -88°; N7-C8-C9-N10 12°; C8-C9-N10-H22 -2°; hydrogen bond O4-H···O11 1.87 Å | 0.016 |
| 3 | C1-O2-C3-O4 48°; O2-C3-O4-H15 -113°; N7-C8-C9-N10 0°; C8-C9-N10-H22 0°; hydrogen bond O4-H···O11 1.85 Å | 0.016 |
| 4 | C1-O2-C3-O4 -56°; O2-C3-O4-H15 -92°; N7-C8-C9-N10 -1°; C8-C9-N10-H22 -2°; hydrogen bond O4-H···O11 1.92 Å | 0.017 |

CO[C@@]1(O)CCN[C@H]1C(N)=O:

| conformer | shape | relative energy (eV) |
| --- | --- | --- |
| 1 | C1-O2-C3-O4 -59°; O2-C3-O4-H15 -70°; N7-C8-C9-N10 -1°; C8-C9-N10-H22 11°; hydrogen bond O4-H···O11 2.17 Å | 0.000 |
| 2 | C1-O2-C3-O4 -50°; O2-C3-O4-H15 -71°; N7-C8-C9-N10 -15°; C8-C9-N10-H22 -175°; hydrogen bond O4-H···O11 2.06 Å | 0.038 |
| 3 | C1-O2-C3-O4 9°; O2-C3-O4-H15 -79°; N7-C8-C9-N10 -2°; C8-C9-N10-H22 10°; hydrogen bond O4-H···O11 2.16 Å | 0.105 |
| 4 | C1-O2-C3-O4 47°; O2-C3-O4-H15 -77°; N7-C8-C9-N10 22°; C8-C9-N10-H22 -15° | 0.190 |

O=C(Nc1cccc2c1NCC2)[C@@H]1CC[C@@H]2NCOC[C@@H]21:

| conformer | shape | relative energy (eV) |
| --- | --- | --- |
| 1 | O1-C2-N3-C4 -3°; C2-N3-C4-C5 -117°; O1-C2-C13-C14 37°; C15 on C16 equatorial; C13 on C21 axial; hydrogen bond N10-H···O19 2.04 Å; hydrogen bond N17-H···O1 2.23 Å | 0.000 |
| 2 | O1-C2-N3-C4 4°; C2-N3-C4-C5 137°; O1-C2-C13-C14 161°; C15 on C16 axial; C13 on C21 equatorial; hydrogen bond N10-H···O1 1.95 Å | 0.157 |
| 3 | O1-C2-N3-C4 -10°; C2-N3-C4-C5 -135°; O1-C2-C13-C14 -137°; hydrogen bond N3-H···O19 2.07 Å; hydrogen bond N10-H···O1 1.96 Å | 0.196 |
| 4 | O1-C2-N3-C4 1°; C2-N3-C4-C5 -18°; O1-C2-C13-C14 18°; C15 on C16 axial; C13 on C21 equatorial | 0.238 |
| 5 | O1-C2-N3-C4 -5°; C2-N3-C4-C5 -136°; O1-C2-C13-C14 -109°; hydrogen bond N3-H···O19 1.89 Å; hydrogen bond N10-H···O1 1.95 Å | 0.264 |

O=C(Nc1cccc2c1NCC2)[C@@H]1CC[C@H]2NCOC[C@@H]21:

| conformer | shape | relative energy (eV) |
| --- | --- | --- |
| 1 | O1-C2-N3-C4 0°; C2-N3-C4-C5 -140°; O1-C2-C13-C14 32°; C15 on C16 equatorial; C13 on C21 equatorial; hydrogen bond N10-H···O1 1.94 Å | 0.000 |
| 2 | O1-C2-N3-C4 7°; C2-N3-C4-C5 134°; O1-C2-C13-C14 31°; C15 on C16 equatorial; C13 on C21 equatorial; hydrogen bond N10-H···O1 1.98 Å | 0.012 |
| 3 | O1-C2-N3-C4 -6°; C2-N3-C4-C5 -135°; O1-C2-C13-C14 -159°; C15 on C16 equatorial; C13 on C21 equatorial; hydrogen bond N10-H···O1 1.97 Å | 0.110 |
| 4 | O1-C2-N3-C4 8°; C2-N3-C4-C5 4°; O1-C2-C13-C14 31°; C15 on C16 equatorial; C13 on C21 equatorial | 0.130 |
| 5 | O1-C2-N3-C4 6°; C2-N3-C4-C5 24°; O1-C2-C13-C14 35°; C15 on C16 equatorial; C13 on C21 equatorial | 0.137 |